**Conformers (computed, isolated molecules, atoms numbered as in the SMILES, hydrogens last, ±0.1 kcal/mol)**

C=C[C@H](CC(C)=O)C[C@@H](C=C)c1ccc(F)cc1

conformer: shape, energy above the lowest (kcal/mol)
- 1: C1-C2-C3-C4 -121°; C2-C3-C4-C5 168°; C3-C4-C5-C6 175°; C2-C3-C8-C9 -63°; C3-C8-C9-C10 -178°, 0.00
- 2: C1-C2-C3-C4 -113°; C2-C3-C4-C5 -60°; C3-C4-C5-C6 177°; C2-C3-C8-C9 -63°; C3-C8-C9-C10 174°, 1.16
- 3: C1-C2-C3-C4 -109°; C2-C3-C4-C5 -62°; C3-C4-C5-C6 179°; C2-C3-C8-C9 -64°; C3-C8-C9-C10 177°, 1.21
- 4: C1-C2-C3-C4 109°; C2-C3-C4-C5 164°; C3-C4-C5-C6 168°; C2-C3-C8-C9 -68°; C3-C8-C9-C10 -180°, 1.60
- 5: C1-C2-C3-C4 -118°; C2-C3-C4-C5 152°; C3-C4-C5-C6 166°; C2-C3-C8-C9 -175°; C3-C8-C9-C10 159°, 1.78

CC(C)(CC(F)(F)F)C(N)=O

- 1: C1-C2-C4-C5 -52°; C2-C4-C5-F6 -45°; C1-C2-C9-N10 -12°; C2-C9-N10-H20 19°, 0.00
- 2: C1-C2-C4-C5 -68°; C2-C4-C5-F6 -64°; C1-C2-C9-N10 11°; C2-C9-N10-H20 179°, 1.68
- 3: C1-C2-C4-C5 -62°; C2-C4-C5-F6 -180°; C1-C2-C9-N10 60°; C2-C9-N10-H20 0°, 2.20

C=C(C)[C@H]1N[C@@H]1c1ccc(C#N)cc1

- 1: C1-C2-C4-N5 10°; N5-C6-C7-C8 167°, 0.00
- 2: C1-C2-C4-N5 -99°; N5-C6-C7-C8 -12°, 0.99